## Calculated vibrations (isolated molecules, harmonic)

### CC(=O)[C@@H]1NC[C@](NC(=O)c2ccccc2)(B(O)O)O1, C12H15BN2O5

Vibrational wavenumbers, cm⁻¹: 19, 32, 41, 49, 58, 74, 104, 126, 132, 154, 172, 197, 246, 251, 283, 321, 336, 365, 390, 410, 423, 436, 485, 529, 545, 565, 588, 612, 625, 650, 686, 702, 706, 717, 738, 753, 813, 836, 863, 864, 885, 892, 946, 949, 960, 976, 997, 1014, 1017, 1027, 1035, 1048, 1060, 1068, 1102, 1106, 1138, 1170, 1176, 1181, 1202, 1207, 1236, 1294, 1312, 1323, 1332, 1353, 1358, 1381, 1406, 1425, 1472, 1475, 1481, 1483, 1494, 1500, 1525, 1556, 1630, 1652, 1726, 1790, 3006, 3013, 3046, 3118, 3156, 3168, 3179, 3189, 3199, 3209, 3215, 3503, 3529, 3598, 3852
Zero-point energy: 725 kJ/mol
Entropy at 298.15 K (vibrations below 60 cm^-1 counted as 60): 588.2 J/(mol K)
Rotational constants (GHz): 0.651, 0.177, 0.168

### CC(=O)[C@@H]1NC[C@H](O)c2sccc21, C9H11NO2S

Vibrational wavenumbers, cm⁻¹: 48, 55, 95, 136, 140, 165, 220, 273, 317, 358, 383, 421, 439, 463, 532, 539, 571, 576, 630, 675, 709, 749, 794, 820, 844, 888, 905, 907, 964, 1011, 1020, 1044, 1078, 1101, 1104, 1160, 1189, 1234, 1250, 1256, 1272, 1308, 1324, 1356, 1393, 1396, 1422, 1429, 1466, 1477, 1478, 1486, 1498, 1595, 1770, 2982, 2986, 3049, 3091, 3111, 3122, 3166, 3216, 3254, 3537, 3776
Zero-point energy: 503 kJ/mol
Entropy at 298.15 K (vibrations below 60 cm^-1 counted as 60): 454.5 J/(mol K)
Rotational constants (GHz): 0.976, 0.674, 0.474

### CC(=O)[C@@H]1NC[C@]1(C=O)Oc1ccccc1Br, C12H12BrNO3

Vibrational wavenumbers, cm⁻¹: 24, 40, 66, 68, 83, 98, 101, 135, 153, 178, 214, 245, 261, 294, 305, 347, 386, 407, 419, 449, 546, 550, 587, 620, 652, 683, 713, 722, 759, 762, 821, 852, 864, 926, 954, 958, 974, 986, 994, 1028, 1039, 1055, 1072, 1089, 1123, 1154, 1163, 1183, 1205, 1215, 1229, 1270, 1283, 1311, 1317, 1324, 1347, 1396, 1398, 1419, 1470, 1479, 1486, 1492, 1518, 1625, 1636, 1775, 1788, 2932, 3036, 3045, 3055, 3121, 3125, 3166, 3196, 3206, 3216, 3222, 3511
Zero-point energy: 580 kJ/mol
Entropy at 298.15 K (vibrations below 60 cm^-1 counted as 60): 550.1 J/(mol K)
Rotational constants (GHz): 0.489, 0.318, 0.220

### CC(=O)[C@@H]1NC[C@@H]2[C@@H]([C@H](C)c3nnn[nH]3)CNC[C@@H]3CCS[C@]32N1, C15H25N7OS

Vibrational wavenumbers, cm⁻¹: 31, 46, 54, 63, 82, 100, 126, 133, 143, 150, 165, 193, 207, 211, 226, 258, 266, 268, 297, 304, 336, 346, 381, 395, 412, 420, 446, 466, 478, 491, 502, 534, 541, 572, 617, 634, 663, 687, 717, 719, 744, 766, 775, 823, 838, 856, 860, 885, 911, 917, 935, 947, 951, 969, 998, 1002, 1008, 1013, 1037, 1039, 1044, 1058, 1060, 1080, 1088, 1094, 1103, 1112, 1117, 1121, 1133, 1160, 1164, 1171, 1189, 1194, 1206, 1230, 1236, 1253, 1271, 1276, 1288, 1297, 1305, 1308, 1314, 1322, 1333, 1347, 1356, 1374, 1380, 1388, 1389, 1393, 1400, 1406, 1414, 1418, 1428, 1452, 1456, 1465, 1476, 1484, 1489, 1492, 1500, 1503, 1507, 1515, 1521, 1534, 1590, 1775, 2945, 2967, 2985, 3005, 3025, 3026, 3043, 3046, 3051, 3060, 3061, 3065, 3072, 3080, 3099, 3102, 3119, 3121, 3128, 3140, 3166, 3369, 3418, 3505, 3559
Zero-point energy: 1101 kJ/mol
Entropy at 298.15 K (vibrations below 60 cm^-1 counted as 60): 632.8 J/(mol K)
Rotational constants (GHz): 0.325, 0.185, 0.150

### CC(=O)[C@@H]1NC[C@@H]2[C@@H]([C@H](C)c3nnn[nH]3)CNC[C@H]3CCS[C@]32N1, C15H25N7OS

Vibrational wavenumbers, cm⁻¹: 27, 41, 50, 53, 65, 99, 105, 130, 134, 144, 175, 180, 191, 213, 233, 255, 260, 265, 296, 298, 317, 330, 364, 393, 418, 425, 452, 469, 497, 500, 524, 539, 554, 578, 593, 630, 637, 650, 679, 711, 731, 738, 753, 774, 791, 822, 849, 854, 891, 907, 926, 928, 943, 976, 986, 993, 1004, 1006, 1010, 1028, 1040, 1052, 1054, 1067, 1069, 1085, 1086, 1100, 1101, 1121, 1135, 1146, 1160, 1170, 1181, 1202, 1207, 1222, 1235, 1251, 1263, 1278, 1280, 1287, 1296, 1300, 1315, 1333, 1341, 1346, 1355, 1361, 1372, 1377, 1382, 1388, 1393, 1399, 1406, 1415, 1419, 1446, 1459, 1468, 1476, 1488, 1493, 1500, 1501, 1506, 1512, 1517, 1518, 1520, 1580, 1772, 2920, 3026, 3029, 3032, 3035, 3037, 3047, 3047, 3052, 3063, 3069, 3070, 3077, 3080, 3090, 3108, 3124, 3125, 3126, 3132, 3167, 3471, 3516, 3529, 3669
Zero-point energy: 1099 kJ/mol
Entropy at 298.15 K (vibrations below 60 cm^-1 counted as 60): 641.4 J/(mol K)
Rotational constants (GHz): 0.317, 0.172, 0.137